# Computed enthalpies of isomers (isolated molecules, 298.15 K)

## C14H14O (±0.2 kcal/mol)

isomer	relative enthalpy (kcal/mol)
C#C[C@@H]1CC[C@H](Cc2ccccc2)C1=O	0.2
C#C[C@@H]1CC[C@@H](Cc2ccccc2)C1=O	0.0

## C12H14N2O3 (±0.7 kcal/mol)

isomer	relative enthalpy (kcal/mol)
CC(=O)N[C@@H]1CC[C@H]1c1ccc([N+](=O)[O-])cc1	20.3
NC(=O)[C@@H]1CC[C@H](c2ccc([N+](=O)[O-])cc2)C1	0.0

## C11H15P (±0.2 kcal/mol)

isomer	relative enthalpy (kcal/mol)
C/C=C\c1cccc(P(C)C)c1	1.7
C/C=C/c1cccc(P(C)C)c1	0.0

## C8H14O2 (±0.5 kcal/mol)

isomer	relative enthalpy (kcal/mol)
CC#CC[C@@H](CO)COC	60.5
OCC/C(O)=C/C1CCC1	40.2
CC(=O)[C@@H]1O[C@H]1C(C)(C)C	29.2
CC(=O)OCCC1CCC1	18.4
C=CC(=O)OCC(C)(C)C	10.6
CCOC(=O)C1CCCC1	0.0

## C13H16FN (±0.2 kcal/mol)

isomer	relative enthalpy (kcal/mol)
C=C[C@@H](N/C=C\CF)c1ccc(C)cc1	1.0
C=C[C@@H](N/C=C/CF)c1ccc(C)cc1	0.0

## C7H11NO (±0.19 kcal/mol)

isomer	relative enthalpy (kcal/mol)
C/C=C\C=C/NC(C)=O	1.5
C/C=C\C=C\NC(C)=O	1.0
C/C=C/C=C\NC(C)=O	0.5
C/C=C/C=C/NC(C)=O	0.0

## C14H16O4 (±0.8 kcal/mol)

isomer	relative enthalpy (kcal/mol)
C=C[C@@H](OC/C=C\Oc1ccccc1)C(=O)OC	60.8
C=C(CO/C=C/c1ccc(OC)cc1)C(=O)OC	55.4
COC(Cc1ccco1)(OC)Oc1ccccc1	50.4
C=C[C@@H](O/C=C\c1ccc(OC)cc1)OC(C)=O	49.5
COc1ccc([C@@](O)(Cc2ccco2)OC)cc1	44.4
C=C[C@@H](CC(=O)O)O/C=C\c1ccc(OC)cc1	44.3
C=CO[C@@H](/C=C/c1ccc(OC)cc1)CC(=O)O	43.6
C=CCCC(=O)OC(=O)Cc1ccc(OC)cc1	28.5
C=C[C@@H](OC(=O)Cc1ccc(C)cc1)C(=O)OC	18.3
COc1ccc([C@@H]2CC[C@@H](CC(=O)O)C2=O)cc1	7.6
C=C[C@@H](OC(=O)CCC(=O)O)c1ccc(C)cc1	4.7
CC(=O)CCC(=O)OC(=O)CCc1ccccc1	0.0

## C8H13F3O (±0.5 kcal/mol)

isomer	relative enthalpy (kcal/mol)
CC(C)(C)[C@@H]1C[C@H]1OC(F)(F)F	18.4
CC(C)[C@@H]1CO[C@H](C(F)(F)F)C1	4.4
CO[C@@H]1CCCC[C@@H]1C(F)(F)F	4.2
CC[C@@H]1CCC[C@H](C(F)(F)F)O1	0.0